Electron affinities of radicals (calculated, gas phase, 298.15 K, machine-learned potential, ±2 kJ/mol):

radical	anion	electron affinity (kJ/mol)
C=CC(C)C[CH]C#N	C=CC(C)C[CH-]C#N	145
C=CC(C)C[CH]C(=O)O	C=CC(C)C[CH-]C(=O)O	174
C=CC(C)CCC([O])=O	C=CC(C)CCC(=O)[O-]	329
C=CC(C)C[CH]C(=O)OC	C=CC(C)C[CH-]C(=O)OC	163
C=CC(C)C[CH]C(C)=O	C=CC(C)C[CH-]C(C)=O	176
[CH2]C(=O)CCC(C)C=C	C=CC(C)CCC([CH2-])=O	184